## Computed enthalpies of isomers of C11H22N2O2S2 (isolated molecules, 298.15 K, ±1.1 kJ/mol)

| isomer | enthalpy above the lowest of these (kJ/mol) |
| --- | --- |
| CN(C)[C@H]1CCCC[C@H]2[C@H]1SC[C@H]2S(N)(=O)=O | 31.4 |
| CN(C)[C@H]1CCCC[C@H]2[C@H]1SC[C@@H]2S(N)(=O)=O | 20.3 |
| CN(C)[C@H]1CCCC[C@H]2[C@@H]1SC[C@H]2S(N)(=O)=O | 5.0 |
| CN(C)[C@H]1CCCC[C@H]2[C@@H]1SC[C@@H]2S(N)(=O)=O | 0.0 |